A relaxed molecule: calculated positions (Å); atoms in the order of the SMILES, hydrogens last

N#CC/C=C/C(=O)OCCC(=O)O

atom,x (Å),y (Å),z (Å)
N1,0.357,-2.534,-3.836
C2,1.008,-1.583,-3.757
C3,1.815,-0.371,-3.632
C4,1.510,0.423,-2.396
C5,0.614,0.088,-1.470
C6,0.420,0.967,-0.294
O7,1.010,1.998,-0.084
O8,-0.516,0.463,0.524
C9,-0.748,1.226,1.717
C10,-1.732,0.440,2.543
C11,-1.120,-0.822,3.091
O12,0.057,-1.026,3.224
O13,-2.065,-1.711,3.456
H14,1.655,0.247,-4.517
H15,2.869,-0.653,-3.639
H16,2.076,1.337,-2.263
H17,0.016,-0.810,-1.533
H18,0.195,1.362,2.242
H19,-1.145,2.202,1.444
H20,-2.057,1.038,3.396
H21,-2.621,0.190,1.968
H22,-1.597,-2.474,3.819